**Conformers, computed (gas phase, atoms numbered as in the SMILES, hydrogens last, machine-learned potential, ±0.4 kJ/mol)**

C=C[C@H](S)S/C=C/CCO:

{"conformer": "1", "shape": "C1-C2-C3-S4 7°; C2-C3-S4-H15 -77°; C2-C3-S5-C6 63°; C3-S5-C6-C7 135°; C6-C7-C8-C9 -102°", "delta_e_kj_per_mol": 0.00}
{"conformer": "2", "shape": "C1-C2-C3-S4 -121°; C2-C3-S4-H15 -62°; C2-C3-S5-C6 -54°; C3-S5-C6-C7 134°; C6-C7-C8-C9 20°", "delta_e_kj_per_mol": 1.02}
{"conformer": "3", "shape": "C1-C2-C3-S4 -122°; C2-C3-S4-H15 43°; C2-C3-S5-C6 -69°; C3-S5-C6-C7 176°; C6-C7-C8-C9 -107°", "delta_e_kj_per_mol": 4.27}
{"conformer": "4", "shape": "C1-C2-C3-S4 -125°; C2-C3-S4-H15 -173°; C2-C3-S5-C6 -69°; C3-S5-C6-C7 -138°; C6-C7-C8-C9 -119°", "delta_e_kj_per_mol": 4.55}
{"conformer": "5", "shape": "C1-C2-C3-S4 8°; C2-C3-S4-H15 -171°; C2-C3-S5-C6 63°; C3-S5-C6-C7 178°; C6-C7-C8-C9 125°", "delta_e_kj_per_mol": 8.69}

C=C[C@H](S)S/C=C\CCO:

{"conformer": "1", "shape": "C1-C2-C3-S4 14°; C2-C3-S4-H15 -176°; C2-C3-S5-C6 64°; C3-S5-C6-C7 -129°; C6-C7-C8-C9 110°", "delta_e_kj_per_mol": 0.00}
{"conformer": "2", "shape": "C1-C2-C3-S4 -124°; C2-C3-S4-H15 -171°; C2-C3-S5-C6 -69°; C3-S5-C6-C7 -152°; C6-C7-C8-C9 -99°", "delta_e_kj_per_mol": 1.62}
{"conformer": "3", "shape": "C1-C2-C3-S4 8°; C2-C3-S4-H15 -175°; C2-C3-S5-C6 61°; C3-S5-C6-C7 -155°; C6-C7-C8-C9 -99°", "delta_e_kj_per_mol": 2.76}
{"conformer": "4", "shape": "C1-C2-C3-S4 -119°; C2-C3-S4-H15 -167°; C2-C3-S5-C6 -176°; C3-S5-C6-C7 -127°; C6-C7-C8-C9 117°", "delta_e_kj_per_mol": 3.38}
{"conformer": "5", "shape": "C1-C2-C3-S4 -124°; C2-C3-S4-H15 -172°; C2-C3-S5-C6 -68°; C3-S5-C6-C7 -147°; C6-C7-C8-C9 -106°", "delta_e_kj_per_mol": 5.92}

C=C/C=C(\OC)C(=O)c1ccc([N+](=O)[O-])cc1:

{"conformer": "1", "shape": "C1-C2-C3-C4 178°; C3-C4-O5-C6 148°; C3-C4-C7-O8 149°; C4-C7-C9-C10 -36°; C11-C12-N13-O14 2°", "delta_e_kj_per_mol": 0.00}
{"conformer": "2", "shape": "C1-C2-C3-C4 -178°; C3-C4-O5-C6 -119°; C3-C4-C7-O8 29°; C4-C7-C9-C10 27°; C11-C12-N13-O14 -179°", "delta_e_kj_per_mol": 0.79}
{"conformer": "3", "shape": "C1-C2-C3-C4 -179°; C3-C4-O5-C6 -4°; C3-C4-C7-O8 25°; C4-C7-C9-C10 -153°; C11-C12-N13-O14 -1°", "delta_e_kj_per_mol": 11.20}